**Computed conformers (gas phase, atoms numbered as in the SMILES, hydrogens last, ±0.004 eV)**

NN[C@@H]1CS[C@@H]2CSCCS[C@H]2C[C@@H](OC(F)(F)F)C1

conformer  shape                                                                              ΔE (eV)
1          H21-N1-N2-C3 94°; N1-N2-C3-C4 -62°; C13-C14-O15-C16 -99°; C14-O15-C16-F17 56°      0.000
2          H21-N1-N2-C3 95°; N1-N2-C3-C4 -54°; C13-C14-O15-C16 -92°; C14-O15-C16-F17 177°     0.012
3          H21-N1-N2-C3 28°; N1-N2-C3-C4 -158°; C13-C14-O15-C16 -123°; C14-O15-C16-F17 -178°  0.094
4          H21-N1-N2-C3 -151°; N1-N2-C3-C4 73°; C13-C14-O15-C16 -146°; C14-O15-C16-F17 178°   0.108

CSN1CC[C@@H](F)CC1=O

conformer  shape              ΔE (eV)
1          C1-S2-N3-C4 -95°   0.000
2          C1-S2-N3-C4 115°   0.034
3          C1-S2-N3-C4 96°    0.035
4          C1-S2-N3-C4 -107°  0.117
5          C1-S2-N3-C4 100°   0.118

C=COC/C=C/C(F)(F)F

conformer  shape                                                                    ΔE (eV)
1          C1-C2-O3-C4 0°; C2-O3-C4-C5 -180°; O3-C4-C5-C6 0°; C5-C6-C7-F8 -1°       0.000
2          C1-C2-O3-C4 -6°; C2-O3-C4-C5 83°; O3-C4-C5-C6 3°; C5-C6-C7-F8 1°         0.038
3          C1-C2-O3-C4 -1°; C2-O3-C4-C5 -177°; O3-C4-C5-C6 -130°; C5-C6-C7-F8 120°  0.045
4          C1-C2-O3-C4 0°; C2-O3-C4-C5 -76°; O3-C4-C5-C6 143°; C5-C6-C7-F8 0°       0.075
5          C1-C2-O3-C4 -1°; C2-O3-C4-C5 80°; O3-C4-C5-C6 128°; C5-C6-C7-F8 -1°      0.088

C=COC/C=C\C(F)(F)F

conformer  shape                                                                  ΔE (eV)
1          C1-C2-O3-C4 0°; C2-O3-C4-C5 180°; O3-C4-C5-C6 159°; C5-C6-C7-F8 35°    0.000
2          C1-C2-O3-C4 0°; C2-O3-C4-C5 74°; O3-C4-C5-C6 -160°; C5-C6-C7-F8 -158°  0.011
3          C1-C2-O3-C4 -2°; C2-O3-C4-C5 74°; O3-C4-C5-C6 -174°; C5-C6-C7-F8 110°  0.015
4          C1-C2-O3-C4 -2°; C2-O3-C4-C5 74°; O3-C4-C5-C6 -176°; C5-C6-C7-F8 115°  0.016
5          C1-C2-O3-C4 1°; C2-O3-C4-C5 178°; O3-C4-C5-C6 -62°; C5-C6-C7-F8 -142°  0.101

O=C(O)C[C@@H]1CC[C@H]1Cl

conformer  shape                                                 ΔE (eV)
1          O1-C2-O3-H10 0°; O1-C2-C4-C5 -3°; C2-C4-C5-C6 -71°    0.000
2          O1-C2-O3-H10 1°; O1-C2-C4-C5 5°; C2-C4-C5-C6 53°      0.008
3          O1-C2-O3-H10 0°; O1-C2-C4-C5 120°; C2-C4-C5-C6 -65°   0.035
4          O1-C2-O3-H10 2°; O1-C2-C4-C5 -111°; C2-C4-C5-C6 169°  0.045
5          O1-C2-O3-H10 -3°; O1-C2-C4-C5 83°; C2-C4-C5-C6 172°   0.047

N[C@@H]1N[C@@H]1c1ccc(C(F)(F)F)cc1

conformer  shape                                                    ΔE (eV)
1          H15-N1-C2-N3 45°; N3-C4-C5-C6 -175°; C7-C8-C9-F10 107°   0.000
2          H15-N1-C2-N3 143°; N3-C4-C5-C6 -24°; C7-C8-C9-F10 133°   0.113
3          H15-N1-C2-N3 -75°; N3-C4-C5-C6 -143°; C7-C8-C9-F10 -23°  0.134
4          H15-N1-C2-N3 140°; N3-C4-C5-C6 -165°; C7-C8-C9-F10 168°  0.139